## Deprotonation enthalpy by substituent (calculated, isolated molecules, 298.15 K, from a machine-learned potential, ±0.5 kcal/mol)

| substituent | molecule | product | deprotonation enthalpy (kcal/mol) |
| --- | --- | --- | --- |
| methylthio | CSN1CCC(S)CC1=O | CSN1CCC(S)[CH-]C1=O | 358.8 |
| vinyl | C=CN1CCC(S)CC1=O | C=CN1CCC(S)[CH-]C1=O | 357.4 |
| methylsulfonyl | CS(=O)(=O)N1CCC(S)CC1=O | CS(=O)(=O)N1CCC(S)[CH-]C1=O | 347.7 |
| benzyl | O=C1CC(S)CCN1Cc1ccccc1 | O=C1[CH-]C(S)CCN1Cc1ccccc1 | 362.6 |
| bromo | O=C1CC(S)CCN1Br | O=C1[CH-]C(S)CCN1Br | 356.0 |
| tert-butyl | CC(C)(C)N1CCC(S)CC1=O | CC(C)(C)N1CCC(S)[CH-]C1=O | 364.2 |
| dimethylamino | CN(C)N1CCC(S)CC1=O | CN(C)N1CCC(S)[CH-]C1=O | 362.8 |
| amino | NN1CCC(S)CC1=O | NN1CCC(S)[CH-]C1=O | 363.4 |
| methoxy | CON1CCC(S)CC1=O | CON1CCC(S)[CH-]C1=O | 360.1 |
| cyclopropyl | O=C1CC(S)CCN1C1CC1 | O=C1[CH-]C(S)CCN1C1CC1 | 363.6 |
| acetamido | CC(=O)NN1CCC(S)CC1=O | CC(=O)NN1CCC(S)[CH-]C1=O | 354.8 |
| hydroxy | O=C1CC(S)CCN1O | O=C1[CH-]C(S)CCN1O | 356.4 |